Conformers of CNc1occc1CCC[C@H]1C[C@@H](Br)c2c(n[nH]c2C(F)(F)F)N1 (calculated, gas phase, atoms numbered as in the SMILES, hydrogens last, from a machine-learned potential, ±0.1 kcal/mol)

conformer: shape, energy above the lowest (kcal/mol)
1: C1-N2-C3-O4 34°; C6-C7-C8-C9 62°; C7-C8-C9-C10 80°; C8-C9-C10-C11 -58°; C9-C10-C11-C12 -175°, 0.00
2: C1-N2-C3-O4 51°; C6-C7-C8-C9 80°; C7-C8-C9-C10 65°; C8-C9-C10-C11 -173°; C9-C10-C11-C12 180°, 1.11
3: C1-N2-C3-O4 -149°; C6-C7-C8-C9 -82°; C7-C8-C9-C10 -66°; C8-C9-C10-C11 174°; C9-C10-C11-C12 62°, 1.70
4: C1-N2-C3-O4 -127°; C6-C7-C8-C9 -118°; C7-C8-C9-C10 -176°; C8-C9-C10-C11 -176°; C9-C10-C11-C12 179°, 2.19
5: C1-N2-C3-O4 -149°; C6-C7-C8-C9 -84°; C7-C8-C9-C10 -68°; C8-C9-C10-C11 171°; C9-C10-C11-C12 68°, 2.21